A molecule relaxed and distorted: calculated positions (nm); atoms in the order of the SMILES, hydrogens last

COCC[C@H](N=O)SC

Relaxed:
atom x y z
C1 0.1537 0.2624 0.0314
O2 0.1329 0.1312 -0.0156
C3 0.0255 0.1255 -0.1069
C4 0.0080 -0.0183 -0.1505
C5 -0.0185 -0.1120 -0.0342
N6 -0.0281 -0.2511 -0.0865
O7 0.0235 -0.3327 -0.0135
S8 -0.1810 -0.0818 0.0375
C9 -0.1660 -0.1807 0.1870
H10 0.1777 0.3305 -0.0508
H11 0.2373 0.2592 0.1007
H12 0.0651 0.3001 0.0834
H13 -0.0659 0.1630 -0.0595
H14 0.0467 0.1885 -0.1941
H15 0.0991 -0.0518 -0.2005
H16 -0.0737 -0.0255 -0.2225
H17 0.0586 -0.1068 0.0426
H18 -0.1470 -0.2851 0.1628
H19 -0.0865 -0.1423 0.2505
H20 -0.2611 -0.1727 0.2388

940.1 kJ/mol higher:
atom x y z
C1 0.1363 0.2497 0.0323
O2 0.1254 0.1452 -0.0195
C3 0.0371 0.1396 -0.0965
C4 0.0009 -0.0086 -0.1618
C5 -0.0289 -0.1058 -0.0341
N6 -0.0319 -0.2534 -0.0738
O7 0.0240 -0.3330 -0.0307
S8 -0.1863 -0.0874 0.0377
C9 -0.1744 -0.1803 0.1938
H10 0.1734 0.3596 -0.0533
H11 0.2388 0.2738 0.1082
H12 0.0506 0.2907 0.0884
H13 -0.0627 0.1762 -0.0578
H14 0.0419 0.1991 -0.1931
H15 0.1125 -0.0557 -0.1911
H16 -0.0720 -0.0299 -0.2114
H17 0.0626 -0.1122 0.0324
H18 -0.1472 -0.2673 0.1703
H19 -0.0826 -0.1474 0.2724
H20 -0.2485 -0.1639 0.2421